## Tautomeric equilibria (calculated, isolated molecules, 298.15 K, ±2 kJ/mol)

tautomer A: tautomer B, ΔH (A to B) (kJ/mol), ΔG (A to B) (kJ/mol), B at equilibrium (%)
O=c1cc(O)n(C2CC2)c(=O)[nH]1: O=C1CC(=O)N(C2CC2)C(=O)N1, -41.8, -45.1, >99
O=c1cc(O)nc(O)n1C1CC1: O=C1CC(=O)N(C2CC2)C(=O)N1, -64.6, -68.4, >99
O=c1cc(O)n(C2CC2)c(O)n1: O=C1CC(=O)N(C2CC2)C(=O)N1, -119.3, -122.2, >99
O=C1CC(=O)N(C2CC2)C(O)=N1: O=C1CC(=O)N(C2CC2)C(=O)N1, -76.4, -77.5, >99
O=c1cc(O)[nH]c(=O)n1CCl: O=C1CC(=O)N(CCl)C(=O)N1, -36.3, -38.8, >99
O=C1CC(O)=NC(=O)N1CCl: O=C1CC(=O)N(CCl)C(=O)N1, -55.4, -56.6, >99
O=c1cc(O)n(CCl)c(O)n1: O=C1CC(=O)N(CCl)C(=O)N1, -121.8, -124.8, >99
O=c1nc(O)cc(O)n1CCl: O=C1CC(=O)N(CCl)C(=O)N1, -83.8, -87.3, >99
O=c1cc(O)[nH]c(=O)n1CF: O=C1CC(=O)N(CF)C(=O)N1, -36.7, -39.4, >99
O=c1cc(O)nc(O)n1CF: O=C1CC(=O)N(CF)C(=O)N1, -64.6, -68.7, >99
O=C1CC(=O)N(CF)C(O)=N1: O=C1CC(=O)N(CF)C(=O)N1, -77.7, -79.3, >99
O=c1cc(O)n(CF)c(O)n1: O=C1CC(=O)N(CF)C(=O)N1, -120.4, -123.1, >99
O=c1cc(O)n(CO)c(O)n1: O=C1CC(=O)N(CO)C(=O)N1, -125.1, -126.9, >99
O=c1nc(O)cc(O)n1CO: O=C1CC(=O)N(CO)C(=O)N1, -78.6, -82.8, >99
O=C1CC(=O)N(CO)C(O)=N1: O=C1CC(=O)N(CO)C(=O)N1, -77.9, -79.1, >99
O=c1cc(O)n(CO)c(=O)[nH]1: O=C1CC(=O)N(CO)C(=O)N1, -40.5, -43.2, >99
O=c1cc(O)n(Cc2ccccc2)c(O)n1: O=C1CC(=O)N(Cc2ccccc2)C(=O)N1, -127.4, -130.1, >99
O=c1nc(O)cc(O)n1Cc1ccccc1: O=C1CC(=O)N(Cc2ccccc2)C(=O)N1, -86.0, -89.4, >99
O=c1cc(O)n(Cc2ccccc2)c(=O)[nH]1: O=C1CC(=O)N(Cc2ccccc2)C(=O)N1, -45.3, -48.1, >99
O=C1CC(O)=NC(=O)N1Cc1ccccc1: O=C1CC(=O)N(Cc2ccccc2)C(=O)N1, -57.0, -57.9, >99
O=c1cc(O)nc(O)n1O: O=C1CC(=O)N(O)C(=O)N1, -44.3, -49.8, >99
O=c1cc(O)n(O)c(O)n1: O=C1CC(=O)N(O)C(=O)N1, -127.1, -129.4, >99
O=c1cc(O)[nH]c(=O)n1O: O=C1CC(=O)N(O)C(=O)N1, -32.3, -35.8, >99
O=c1cc(O)n(O)c(=O)[nH]1: O=C1CC(=O)N(O)C(=O)N1, -32.4, -33.4, >99
O=C1CC(O)=NC(=O)N1Oc1ccccc1: O=C1CC(=O)N(Oc2ccccc2)C(=O)N1, -54.6, -56.6, >99
O=c1cc(O)[nH]c(=O)n1Oc1ccccc1: O=C1CC(=O)N(Oc2ccccc2)C(=O)N1, -39.0, -42.9, >99
O=c1cc(O)n(Oc2ccccc2)c(=O)[nH]1: O=C1CC(=O)N(Oc2ccccc2)C(=O)N1, -32.7, -36.2, >99
O=C1CC(=O)N(Oc2ccccc2)C(O)=N1: O=C1CC(=O)N(Oc2ccccc2)C(=O)N1, -74.8, -76.4, >99
O=C1CC(=O)N(S)C(O)=N1: O=C1CC(=O)N(S)C(=O)N1, -78.2, -79.0, >99
O=c1cc(O)n(S)c(O)n1: O=C1CC(=O)N(S)C(=O)N1, -118.2, -120.9, >99
O=c1cc(O)nc(O)n1S: O=C1CC(=O)N(S)C(=O)N1, -55.6, -60.3, >99
O=C1CC(O)=NC(=O)N1S: O=C1CC(=O)N(S)C(=O)N1, -53.3, -54.5, >99